## Reaction enthalpies from bond strengths, calculated (gas phase, 298.15 K, bond dissociation enthalpies in kcal/mol, machine-learned potential, ±0.6 kcal/mol)

COC(=O)c1c[nH]c(OC(C)=O)n1 + CCl (chloromethane) → CC(=O)Oc1nc(C)c[nH]1 + COC(=O)Cl; broken C-C in COC(=O)c1c[nH]c(OC(C)=O)n1 112.7, C-Cl in CCl (chloromethane) 83.6; formed C-C in CC(=O)Oc1nc(C)c[nH]1 110.3, C-Cl in COC(=O)Cl 86.0; ΔH 196.3 - 196.3 = 0.0 kcal/mol

COC(=O)c1nc(Br)c[nH]1 + F (hydrogen fluoride) → Fc1nc(Br)c[nH]1 + COC=O (methyl formate); broken C-C in COC(=O)c1nc(Br)c[nH]1 112.6, F-H in F (hydrogen fluoride) 136.3; formed C-F in Fc1nc(Br)c[nH]1 129.2, C-H in COC=O (methyl formate) 99.4; ΔH 248.9 - 228.6 = 20.3 kcal/mol